Vibrations of Cc1nc(Cc2cnnc(C(C)C)c2CO)nc(C(N)=O)n1, C14H18N6O2 (computed, gas phase, harmonic)

Vibrational wavenumbers, cm⁻¹: 6, 17, 30, 38, 42, 61, 82, 134, 138, 146, 163, 180, 186, 198, 217, 233, 252, 268, 280, 290, 318, 349, 388, 396, 404, 435, 467, 508, 515, 540, 545, 588, 594, 607, 629, 637, 648, 678, 694, 713, 802, 823, 857, 862, 895, 909, 924, 940, 942, 960, 984, 998, 1017, 1038, 1046, 1067, 1070, 1073, 1102, 1108, 1144, 1156, 1186, 1211, 1215, 1240, 1254, 1292, 1301, 1326, 1333, 1367, 1380, 1388, 1392, 1406, 1410, 1427, 1430, 1457, 1459, 1478, 1484, 1488, 1492, 1497, 1506, 1510, 1524, 1533, 1586, 1596, 1599, 1610, 1621, 1794, 3016, 3032, 3042, 3046, 3058, 3083, 3110, 3120, 3127, 3133, 3138, 3140, 3141, 3167, 3169, 3586, 3605, 3749
Zero-point energy: 8.777 eV
Entropy at 298.15 K (vibrations below 60 cm^-1 counted as 60): 635.4 J/(mol K)
Rotational constants (GHz): 0.544, 0.157, 0.137